# Vibrations, calculated (gas phase, harmonic)

## CSCC(C)(C)N1CCN(CC[C@@]2(S)CCOC2)[C@@H]1/C=N/O, C15H29N3O2S2

Frequencies (harmonic, cm-1): 11, 19, 27, 42, 46, 55, 69, 88, 116, 127, 148, 150, 175, 185, 192, 195, 206, 216, 240, 259, 279, 288, 295, 305, 306, 330, 338, 352, 358, 370, 386, 399, 410, 456, 473, 518, 541, 553, 595, 607, 622, 648, 695, 742, 761, 795, 832, 843, 873, 882, 887, 903, 917, 933, 942, 955, 964, 972, 975, 985, 990, 996, 998, 1015, 1020, 1031, 1047, 1073, 1109, 1123, 1132, 1142, 1152, 1159, 1172, 1179, 1187, 1201, 1207, 1226, 1242, 1248, 1257, 1260, 1270, 1282, 1303, 1309, 1318, 1320, 1322, 1331, 1351, 1359, 1374, 1380, 1383, 1395, 1405, 1406, 1422, 1424, 1444, 1475, 1476, 1478, 1487, 1490, 1493, 1496, 1506, 1508, 1517, 1520, 1523, 1529, 1533, 1700, 2699, 2925, 2936, 2965, 2997, 3019, 3026, 3034, 3035, 3039, 3040, 3046, 3047, 3064, 3072, 3074, 3089, 3095, 3098, 3117, 3121, 3123, 3124, 3128, 3130, 3139, 3140, 3146, 3839
Zero-point energy: 275.7 kcal/mol
Entropy at 298.15 K (vibrations below 60 cm^-1 counted as 60): 699.6 J/(mol K)
Rotational constants (GHz): 0.394, 0.131, 0.114

## CSCC(C)(C)N1CCN(CC[C@@]2(S)CCOC2)[C@H]1/C=N/O, C15H29N3O2S2

Frequencies (harmonic, cm-1): 19, 32, 40, 47, 53, 63, 79, 83, 124, 132, 149, 167, 173, 178, 188, 201, 217, 225, 243, 261, 287, 293, 296, 311, 317, 334, 344, 352, 363, 372, 389, 398, 418, 446, 491, 499, 543, 548, 585, 621, 628, 639, 697, 718, 757, 795, 820, 831, 865, 881, 901, 922, 926, 938, 944, 954, 962, 963, 973, 975, 981, 1003, 1007, 1018, 1021, 1026, 1064, 1099, 1106, 1124, 1126, 1133, 1152, 1156, 1178, 1184, 1197, 1215, 1221, 1226, 1236, 1248, 1256, 1261, 1273, 1283, 1302, 1311, 1313, 1321, 1327, 1336, 1356, 1358, 1367, 1381, 1386, 1397, 1401, 1402, 1417, 1427, 1440, 1447, 1474, 1479, 1489, 1489, 1492, 1500, 1503, 1510, 1514, 1520, 1520, 1521, 1535, 1692, 2671, 2937, 2961, 2981, 2986, 2991, 3023, 3030, 3036, 3039, 3043, 3049, 3052, 3062, 3080, 3093, 3095, 3107, 3108, 3109, 3110, 3116, 3127, 3128, 3133, 3133, 3139, 3144, 3837
Zero-point energy: 275.9 kcal/mol
Entropy at 298.15 K (vibrations below 60 cm^-1 counted as 60): 694.9 J/(mol K)
Rotational constants (GHz): 0.468, 0.123, 0.112

## CSCC(C)(C)N1CCN(CC[C@@]2(S)CCOC2)[C@H]1/C=N\O, C15H29N3O2S2

Frequencies (harmonic, cm-1): 17, 25, 34, 48, 58, 60, 75, 96, 96, 119, 147, 160, 171, 180, 190, 195, 211, 219, 245, 258, 272, 287, 289, 309, 315, 323, 337, 362, 370, 380, 390, 409, 445, 471, 513, 519, 555, 586, 598, 634, 640, 665, 687, 719, 747, 801, 839, 849, 854, 882, 892, 894, 898, 909, 926, 932, 942, 962, 974, 978, 989, 990, 998, 1016, 1025, 1030, 1040, 1064, 1108, 1121, 1127, 1130, 1142, 1143, 1169, 1179, 1194, 1201, 1208, 1217, 1248, 1252, 1264, 1276, 1279, 1296, 1302, 1310, 1313, 1323, 1325, 1337, 1345, 1358, 1372, 1377, 1378, 1392, 1397, 1402, 1414, 1419, 1430, 1460, 1475, 1477, 1486, 1487, 1494, 1497, 1502, 1511, 1514, 1515, 1520, 1532, 1532, 1716, 2690, 2930, 2935, 2981, 3013, 3020, 3034, 3036, 3039, 3044, 3046, 3047, 3057, 3063, 3091, 3093, 3093, 3103, 3110, 3110, 3113, 3115, 3117, 3123, 3125, 3133, 3145, 3185, 3846
Zero-point energy: 275.9 kcal/mol
Entropy at 298.15 K (vibrations below 60 cm^-1 counted as 60): 698.1 J/(mol K)
Rotational constants (GHz): 0.506, 0.109, 0.100

## COCC/C(=N/O)C1CC1, C7H13NO2

Frequencies (harmonic, cm-1): 36, 79, 81, 112, 177, 215, 219, 238, 288, 330, 352, 415, 448, 517, 605, 637, 732, 803, 840, 851, 903, 954, 966, 987, 1050, 1057, 1092, 1094, 1103, 1140, 1172, 1187, 1207, 1210, 1228, 1255, 1286, 1304, 1360, 1406, 1412, 1421, 1465, 1478, 1481, 1500, 1510, 1512, 1530, 1684, 2983, 2997, 3023, 3054, 3067, 3119, 3140, 3153, 3158, 3185, 3244, 3258, 3846
Zero-point energy: 124.6 kcal/mol
Entropy at 298.15 K (vibrations below 60 cm^-1 counted as 60): 433.3 J/(mol K)
Rotational constants (GHz): 1.772, 0.939, 0.750